Bond dissociation enthalpies of S=C(NBr)NCCl (calculated, gas phase, 298.15 K, some bonds left out, ±1.8 kJ/mol):

bond	radicals formed	bond dissociation enthalpy (kJ/mol)
Br-N	[NH]C(=S)NCCl + [Br]	168
C-Cl	[CH2]NC(=S)NBr + [Cl]	315
C-N	S=[C]NCCl + [NH]Br	332
C-N	[NH]C(=S)NBr + [CH2]Cl	336
N-H	S=C([N]Br)NCCl + [H]	379
C-H	S=C(NBr)N[CH]Cl + [H]	388
N-H	S=C([N]CCl)NBr + [H]	410